## Isomers, calculated (gas phase, 298.15 K, ±0.9 kJ/mol)

### C12H13NO2

| isomer | relative enthalpy (kJ/mol) |
| --- | --- |
| Cc1ccc(CC(=O)/C=C\C(N)=O)cc1 | 8 |
| Cc1ccc(CC(=O)/C=C/C(N)=O)cc1 | 0 |

### C9H16O2S

| isomer | relative enthalpy (kJ/mol) |
| --- | --- |
| CO[C@@H]1CS[C@@H]2C[C@H](O)C[C@H]2C1 | 5 |
| CO[C@@H]1CS[C@@H]2C[C@H](O)C[C@@H]2C1 | 4 |
| CO[C@@H]1CS[C@@H]2C[C@@H](O)C[C@H]2C1 | 3 |
| CO[C@@H]1CS[C@H]2C[C@@H](O)C[C@@H]2C1 | 0 |

### C7H7NO3

| isomer | relative enthalpy (kJ/mol) |
| --- | --- |
| C#CC/C=N/C(=O)CC(=O)O | 1 |
| C#CC/C=N\C(=O)CC(=O)O | 0 |